**Bond strengths of C=Cc1cc([N+](=O)[O-])ccc1N(C)C, computed (gas phase, 298.15 K, ±0.6 kcal/mol)**

bond  radicals formed                                           bond dissociation enthalpy (kcal/mol)
C-H   C=Cc1cc([N+](=O)[O-])[c]cc1N(C)C + hydrogen atom ([H])    115.2
C-H   C=Cc1[c]c([N+](=O)[O-])ccc1N(C)C + hydrogen atom ([H])    114.9
C-C   vinyl radical ([CH]=C) + CN(C)c1[c]cc([N+](=O)[O-])cc1    112.9
C-H   C=Cc1cc([N+](=O)[O-])c[c]c1N(C)C + hydrogen atom ([H])    112.6
C-H   [CH]=Cc1cc([N+](=O)[O-])ccc1N(C)C + hydrogen atom ([H])   111.5
C-H   C=[C]c1cc([N+](=O)[O-])ccc1N(C)C + hydrogen atom ([H])    103.0
C-N   C=Cc1[c]ccc([N+](=O)[O-])c1 + C[N]C                       94.8
C-H   [CH2]N(C)c1ccc([N+](=O)[O-])cc1C=C + hydrogen atom ([H])  91.9
C-N   C=Cc1c[c]ccc1N(C)C + O=[N+][O-]                           75.4
C-N   C=Cc1cc([N+](=O)[O-])ccc1[N]C + methyl radical ([CH3])    69.7